Molecules relaxed and distorted: computed positions (Å); atoms in the order of the SMILES, hydrogens last

**CC(=O)CCOC(=O)/C=C/C=O**

Relaxed:
atom x y z
C1 -1.923 1.446 3.399
C2 -1.668 0.152 2.674
O3 -2.278 -0.864 2.930
C4 -0.605 0.179 1.598
C5 -0.521 -1.142 0.867
O6 0.569 -1.138 -0.075
C7 0.335 -0.489 -1.223
O8 -0.690 0.087 -1.488
C9 1.511 -0.582 -2.122
C10 1.500 -0.015 -3.333
C11 2.672 -0.122 -4.216
O12 2.723 0.371 -5.319
H13 -1.001 1.808 3.854
H14 -2.681 1.299 4.161
H15 -2.251 2.205 2.690
H16 -0.827 0.989 0.901
H17 0.353 0.417 2.067
H18 -1.448 -1.355 0.343
H19 -0.299 -1.955 1.549
H20 2.371 -1.131 -1.761
H21 0.636 0.530 -3.690
H22 3.524 -0.691 -3.806

248.5 kJ/mol higher:
atom x y z
C1 -1.887 1.417 3.509
C2 -1.671 0.195 2.698
O3 -2.163 -0.849 2.897
C4 -0.541 0.093 1.574
C5 -0.553 -1.167 0.899
O6 0.632 -1.202 -0.065
C7 0.433 -0.504 -1.243
O8 -0.659 -0.058 -1.510
C9 1.577 -0.587 -2.041
C10 1.457 0.017 -3.385
C11 2.712 -0.077 -4.164
O12 2.771 0.356 -5.317
H13 -1.058 1.769 3.903
H14 -2.601 1.276 4.241
H15 -2.153 2.159 2.726
H16 -0.913 0.968 0.864
H17 0.379 0.316 2.089
H18 -1.387 -1.329 0.352
H19 -0.157 -1.991 1.652
H20 2.359 -1.097 -1.708
H21 0.635 0.665 -3.732
H22 3.639 -0.732 -3.740

**N#Cc1ccc([C@H]2N[C@H]2c2cccs2)cc1**

Relaxed:
atom x y z
N1 1.998 -4.982 0.841
C2 1.641 -3.884 0.936
C3 1.199 -2.524 1.056
C4 0.196 -2.197 1.969
C5 -0.222 -0.881 2.080
C6 0.350 0.119 1.291
C7 -0.155 1.507 1.419
N8 0.477 2.547 0.606
C9 -0.906 2.177 0.307
C10 -1.125 1.507 -0.990
C11 -0.309 1.509 -2.087
C12 -0.829 0.733 -3.159
C13 -2.026 0.154 -2.852
S14 -2.525 0.545 -1.261
C15 1.355 -0.216 0.387
C16 1.780 -1.531 0.266
H17 -0.247 -2.970 2.579
H18 -1.001 -0.625 2.787
H19 -0.477 1.782 2.417
H20 0.506 3.422 1.115
H21 -1.686 2.859 0.625
H22 0.624 2.049 -2.107
H23 -0.339 0.610 -4.112
H24 -2.641 -0.478 -3.470
H25 1.802 0.564 -0.211
H26 2.561 -1.794 -0.433

496.1 kJ/mol higher:
atom x y z
N1 1.985 -5.023 0.925
C2 1.667 -3.901 0.902
C3 1.177 -2.543 1.190
C4 0.139 -2.191 1.937
C5 -0.230 -0.869 1.998
C6 0.366 0.050 1.139
C7 -0.104 1.417 1.351
N8 0.522 2.587 0.576
C9 -0.913 2.212 0.255
C10 -1.122 1.404 -1.125
C11 -0.354 1.470 -2.092
C12 -0.809 0.713 -3.122
C13 -1.909 0.092 -2.851
S14 -2.402 0.657 -1.429
C15 1.390 -0.244 0.328
C16 1.819 -1.476 0.298
H17 -0.171 -2.952 2.572
H18 -1.014 -0.612 2.719
H19 -0.439 1.654 2.486
H20 0.572 3.427 1.009
H21 -1.728 2.846 0.497
H22 0.766 2.100 -2.082
H23 -0.258 0.460 -4.046
H24 -2.774 -0.539 -3.570
H25 1.700 0.482 -0.343
H26 2.485 -1.826 -0.471

**CC(=O)CC[C@H](CN)c1ccc(F)cc1**

Relaxed:
atom x y z
C1 -0.025 -3.029 -2.241
C2 0.696 -1.724 -2.022
O3 0.782 -0.889 -2.897
C4 1.306 -1.520 -0.651
C5 1.807 -0.109 -0.396
C6 0.702 0.953 -0.368
C7 1.308 2.325 -0.053
N8 0.388 3.453 -0.077
C9 -0.399 0.593 0.601
C10 -1.693 0.343 0.150
C11 -2.715 -0.012 1.029
C12 -2.418 -0.111 2.373
F13 -3.393 -0.453 3.232
C14 -1.148 0.132 2.866
C15 -0.145 0.483 1.972
H16 -0.299 -3.131 -3.286
H17 0.599 -3.867 -1.931
H18 -0.922 -3.050 -1.622
H19 2.125 -2.240 -0.565
H20 0.570 -1.821 0.099
H21 2.527 0.163 -1.171
H22 2.341 -0.094 0.559
H23 0.262 1.005 -1.367
H24 1.776 2.294 0.934
H25 2.106 2.524 -0.769
H26 -0.386 3.283 0.553
H27 -0.012 3.557 -1.001
H28 -1.909 0.425 -0.908
H29 -3.720 -0.205 0.685
H30 -0.960 0.047 3.926
H31 0.850 0.672 2.352

15.2 kJ/mol higher:
atom x y z
C1 -0.025 -3.029 -2.241
C2 0.696 -1.724 -2.022
O3 0.782 -0.889 -2.897
C4 1.306 -1.520 -0.651
C5 1.807 -0.109 -0.396
C6 0.702 0.953 -0.368
C7 1.308 2.325 -0.053
N8 0.388 3.453 -0.077
C9 -0.399 0.593 0.601
C10 -1.693 0.343 0.150
C11 -2.715 -0.012 1.029
C12 -2.418 -0.111 2.373
F13 -3.393 -0.453 3.232
C14 -1.148 0.132 2.866
C15 -0.145 0.483 1.972
H16 -0.299 -3.131 -3.286
H17 0.599 -3.867 -1.931
H18 -1.012 -3.053 -1.560
H19 2.125 -2.240 -0.565
H20 0.570 -1.821 0.099
H21 2.527 0.163 -1.171
H22 2.341 -0.094 0.559
H23 0.262 1.005 -1.367
H24 1.776 2.294 0.934
H25 2.106 2.524 -0.769
H26 -0.386 3.283 0.553
H27 -0.012 3.557 -1.001
H28 -1.909 0.425 -0.908
H29 -3.720 -0.205 0.685
H30 -0.960 0.047 3.926
H31 0.850 0.672 2.352

**O=C(O)CCC(=O)CCl**

Relaxed:
atom x y z
O1 0.738 1.147 1.340
C2 -0.454 1.005 1.459
O3 -1.122 1.366 2.568
C4 -1.361 0.422 0.413
C5 -0.572 0.043 -0.824
C6 0.421 -1.054 -0.510
O7 0.192 -1.911 0.312
C8 1.750 -1.041 -1.230
Cl9 1.547 -0.759 -2.978
H10 -0.466 1.719 3.181
H11 -1.856 -0.447 0.847
H12 -2.136 1.154 0.186
H13 -0.048 0.903 -1.237
H14 -1.239 -0.329 -1.602
H15 2.253 -1.991 -1.091
H16 2.352 -0.226 -0.834

15.2 kJ/mol higher:
atom x y z
O1 0.734 1.153 1.318
C2 -0.471 1.004 1.467
O3 -1.111 1.381 2.580
C4 -1.352 0.438 0.437
C5 -0.555 0.079 -0.818
C6 0.422 -1.084 -0.530
O7 0.202 -1.908 0.318
C8 1.743 -1.046 -1.212
Cl9 1.568 -0.762 -2.959
H10 -0.445 1.722 3.164
H11 -1.834 -0.453 0.831
H12 -2.127 1.176 0.194
H13 -0.026 0.894 -1.231
H14 -1.234 -0.350 -1.608
H15 2.267 -1.997 -1.092
H16 2.355 -0.255 -0.848

**C=C(CO/C=C/CN)Oc1ccccc1**

Relaxed:
atom x y z
C1 -0.767 1.750 1.158
C2 -0.578 0.690 0.371
C3 0.269 0.706 -0.854
O4 1.399 -0.121 -0.623
C5 2.244 -0.257 -1.672
C6 2.151 0.299 -2.882
C7 3.186 0.043 -3.930
N8 3.811 1.304 -4.336
O9 -1.144 -0.543 0.541
C10 -1.833 -0.769 1.718
C11 -3.218 -0.790 1.688
C12 -3.917 -1.084 2.856
C13 -3.230 -1.344 4.036
C14 -1.838 -1.314 4.049
C15 -1.131 -1.027 2.888
H16 -0.259 2.670 0.917
H17 -1.400 1.718 2.030
H18 0.586 1.726 -1.074
H19 -0.299 0.316 -1.704
H20 3.062 -0.918 -1.414
H21 1.349 0.975 -3.144
H22 2.714 -0.382 -4.818
H23 3.897 -0.703 -3.556
H24 4.307 1.705 -3.552
H25 4.488 1.143 -5.069
H26 -3.730 -0.586 0.759
H27 -4.997 -1.110 2.840
H28 -3.775 -1.572 4.941
H29 -1.301 -1.522 4.964
H30 -0.051 -1.004 2.873

923.8 kJ/mol higher:
atom x y z
C1 -0.640 1.763 1.116
C2 -0.571 0.652 0.333
C3 0.222 0.628 -0.735
O4 1.328 -0.140 -0.701
C5 2.265 -0.272 -1.602
C6 2.101 0.367 -3.062
C7 3.109 0.001 -3.928
N8 4.021 1.226 -4.417
O9 -1.092 -0.482 0.546
C10 -1.900 -0.772 1.576
C11 -3.215 -0.740 1.663
C12 -3.989 -1.234 2.764
C13 -3.317 -1.453 3.976
C14 -1.984 -1.438 4.084
C15 -1.132 -1.020 2.903
H16 -0.273 2.575 1.014
H17 -1.298 1.650 2.051
H18 0.554 1.655 -1.107
H19 -0.203 0.240 -1.665
H20 3.101 -0.925 -1.408
H21 1.409 0.915 -3.101
H22 2.877 -0.456 -4.845
H23 3.957 -0.674 -3.488
H24 4.153 1.579 -3.518
H25 4.595 1.105 -4.956
H26 -3.834 -0.671 0.793
H27 -4.928 -1.157 2.817
H28 -3.869 -1.512 4.962
H29 -1.344 -1.527 5.087
H30 0.001 -0.985 2.915

**NCCSC(=O)Cc1cccs1**

Relaxed:
atom x y z
N1 1.953 -1.254 -0.089
C2 2.976 -0.229 0.007
C3 2.627 1.133 -0.596
S4 1.160 1.864 0.156
C5 -0.086 1.295 -0.967
O6 0.140 0.720 -2.003
C7 -1.494 1.550 -0.459
C8 -1.959 0.340 0.298
C9 -2.344 -0.867 -0.219
C10 -2.642 -1.827 0.786
C11 -2.472 -1.330 2.047
S12 -1.950 0.298 2.016
H13 1.150 -1.000 0.474
H14 1.621 -1.332 -1.042
H15 3.877 -0.588 -0.496
H16 3.231 -0.102 1.060
H17 2.418 1.051 -1.662
H18 3.439 1.845 -0.448
H19 -1.514 2.436 0.175
H20 -2.131 1.719 -1.326
H21 -2.400 -1.056 -1.281
H22 -2.968 -2.835 0.584
H23 -2.633 -1.829 2.987

100.7 kJ/mol higher:
atom x y z
N1 1.960 -1.282 -0.065
C2 2.989 -0.217 0.009
C3 2.586 1.190 -0.544
S4 1.173 1.935 0.180
C5 -0.115 1.163 -0.977
O6 0.161 0.756 -2.027
C7 -1.477 1.577 -0.522
C8 -1.966 0.370 0.302
C9 -2.312 -0.874 -0.185
C10 -2.644 -1.814 0.851
C11 -2.476 -1.379 2.055
S12 -1.951 0.301 2.002
H13 1.143 -1.048 0.481
H14 1.618 -1.362 -1.007
H15 3.814 -0.561 -0.505
H16 3.241 -0.117 1.081
H17 2.394 1.054 -1.654
H18 3.488 1.863 -0.465
H19 -1.435 2.407 0.109
H20 -2.144 1.680 -1.343
H21 -2.409 -0.988 -1.337
H22 -2.995 -2.829 0.635
H23 -2.562 -1.828 3.011